**Computed geometry (gas phase, Å, at the energy minimum)**

25
C9H14O2
H -2.50 -0.64 0.91
O 0.76 -1.24 -0.04
C 1.56 -1.86 0.85
C 0.17 0.01 0.40
H -3.02 -0.65 -0.78
O 1.79 -1.44 1.95
H -0.50 2.69 -1.86
C -1.07 0.22 -0.46
C -1.54 1.66 -0.27
H -0.76 0.09 -1.50
H -2.49 1.81 -0.80
H 2.17 0.91 0.62
H 1.28 -3.80 0.02
H 1.65 3.05 -0.37
H -1.80 -1.80 -0.22
C -2.16 -0.78 -0.12
C 1.17 1.11 0.26
H 2.75 -3.61 1.00
H -0.11 -0.12 1.45
H -1.74 1.83 0.79
C 0.87 2.30 -0.28
H 2.65 -2.92 -0.64
C -0.50 2.66 -0.76
H -0.75 3.67 -0.43
C 2.10 -3.14 0.28

Structure: CC(=O)O[C@H]1C=CCC[C@@H]1C

21
C10H6FNO3
C -1.46 -0.17 -0.71
H 1.84 -1.45 2.28
O 3.95 -0.38 2.60
C 0.25 -0.92 0.92
F -4.24 -2.10 -0.74
O -2.24 -1.23 -0.29
H -4.18 0.13 -2.55
C 0.68 1.02 -0.46
N 3.62 0.44 1.75
C -3.37 -1.16 -1.00
O 4.31 1.38 1.38
C -2.13 0.52 -1.67
C -3.39 -0.13 -1.87
C 1.50 -0.77 1.52
H 2.59 1.98 -0.15
H 0.37 1.72 -1.22
C -0.17 -0.03 -0.07
C 1.92 1.18 0.13
H -0.39 -1.72 1.22
C 2.31 0.28 1.12
H -1.77 1.40 -2.18

Structure: O=[N+]([O-])c1ccc(-c2ccc(F)o2)cc1

20
C6H8F3N3
F -1.95 -1.44 -1.56
F -0.43 -2.41 -2.73
H -1.26 -0.43 0.73
C 0.25 0.32 -0.54
C 1.04 1.30 -1.08
H 1.52 0.02 1.89
N 0.14 -0.57 -1.56
H 0.90 -1.54 1.36
H -1.41 2.06 0.75
C -0.35 0.16 0.82
F -0.40 -2.54 -0.58
H 0.17 2.14 1.53
C 0.62 -0.57 1.76
C -0.72 1.53 1.40
H -1.19 1.40 2.37
N 1.36 0.97 -2.37
N 0.82 -0.15 -2.67
H 1.39 2.21 -0.63
C -0.66 -1.75 -1.62
H 0.15 -0.72 2.73

Structure: CC(C)c1cnnn1C(F)(F)F

27
C11H12N2O2
H 2.13 2.96 2.62
C -0.24 1.48 0.71
O -2.43 -0.17 0.61
H 2.04 -3.30 -1.41
C 0.46 0.32 0.36
C 1.04 -2.91 -1.21
N 0.20 -2.73 -2.39
H 0.01 -3.63 -2.82
C -3.74 1.60 -0.37
H -0.79 -0.96 -0.77
H 3.19 -1.58 0.38
C -2.51 0.96 0.20
H 0.54 -3.63 -0.56
H 3.41 0.94 1.98
H -4.04 2.43 0.28
H -4.54 0.87 -0.42
C 1.68 2.21 1.99
C 1.79 0.13 0.81
H 0.68 -2.17 -3.08
C 1.19 -1.62 -0.48
H -3.53 2.01 -1.35
O -1.48 1.84 0.18
C 0.37 2.41 1.52
C 2.40 1.08 1.63
H -0.18 3.31 1.78
N 0.13 -0.74 -0.44
C 2.23 -1.12 0.25

Structure: CC(=O)Oc1cccc2cc(CN)[nH]c12

27
C13H13N
H 1.45 -1.49 -0.11
C 0.56 1.84 2.38
H -2.87 -1.02 -2.45
C 1.30 3.17 2.22
N 3.48 3.18 3.67
H 1.57 3.32 1.18
H -2.07 -2.66 -4.13
C -1.05 -2.16 -2.31
C -0.37 -0.37 -0.24
C 0.50 -1.39 -0.62
C 2.52 3.20 3.03
H -0.55 -3.52 -3.89
H -1.98 -3.98 -2.97
C -0.00 0.55 0.82
H 0.32 1.67 3.43
H 0.66 4.00 2.53
H -1.53 2.12 1.29
C -1.43 -3.13 -3.39
C 1.24 0.61 1.69
H 2.17 0.85 1.17
C -1.92 -1.13 -1.93
C 0.17 -2.27 -1.64
C -0.58 1.61 1.42
C -1.59 -0.25 -0.92
H 1.40 -0.24 2.34
H 0.86 -3.05 -1.92
H -2.27 0.54 -0.65

Structure: Cc1ccc(C2=C[C@H](CC#N)C2)cc1

29
C11H16N2
H 2.93 0.13 -0.94
H -2.42 1.04 -2.83
C 1.51 0.24 1.41
C -1.41 -1.84 -1.39
C 0.04 0.63 1.11
H -0.02 1.72 1.08
N -2.72 -1.53 -3.41
H 1.80 1.27 -1.04
H -1.25 1.96 -0.87
H -1.05 0.74 3.10
C -0.75 -1.32 -0.28
H 3.57 0.82 1.24
H -0.30 -2.00 0.42
C -1.29 0.89 -1.01
H 1.66 -0.81 1.13
H -1.45 -2.92 -1.53
N 2.70 1.07 -0.63
H -0.60 -0.89 2.55
C -1.95 0.38 -2.12
H 1.38 1.34 3.29
H -2.80 -0.91 -4.19
H -2.41 -2.44 -3.70
C 2.60 1.10 0.82
C -2.01 -1.00 -2.33
H 1.63 -0.39 3.59
C -0.31 0.16 2.55
C -0.68 0.06 -0.07
C 1.18 0.34 2.92
H 2.43 2.14 1.13

Structure: NC[C@H]1CC[C@@H]1c1ccc(N)cc1